Relaxed molecules, calculated positions (Å). Atoms in the order of the SMILES, hydrogens last

atom x y z
C1 2.450 -0.512 -2.765
C2 2.040 -1.049 -1.766
C3 1.546 -1.720 -0.565
O4 1.738 -2.909 -0.404
C5 0.812 -0.907 0.418
C6 0.592 0.401 0.255
C7 -0.179 1.242 1.210
O8 -0.449 0.507 2.375
S9 -1.685 1.888 0.414
C10 -2.477 0.339 -0.060
H11 2.818 -0.058 -3.652
H12 0.461 -1.437 1.293
H13 0.955 0.910 -0.630
H14 0.390 2.151 1.430
H15 -1.053 1.029 2.910
H16 -1.942 -0.140 -0.875
H17 -2.536 -0.329 0.795
H18 -3.481 0.596 -0.387

Bonds of each atom but hydrogen, with their lengths:
C1: C2 1.206, H11 1.062
C2: C1 1.206, C3 1.462
C3: C2 1.462, O4 1.215, C5 1.472
O4: C3 1.215
C5: C3 1.472, C6 1.336, H12 1.082
C6: C5 1.336, C7 1.488, H13 1.084
C7: C6 1.488, O8 1.404, S9 1.822, H14 1.095
O8: C7 1.404, H15 0.961
S9: C7 1.822, C10 1.803
C10: S9 1.803, H16 1.086, H17 1.087, H18 1.087

Double bonds: C3=O4, C5=C6
Triple bond: C1#C2

SMILES: C#CC(=O)/C=C/[C@H](O)SC

atom x y z
O1 1.460 2.282 -2.421
C2 1.425 2.365 -1.215
C3 0.808 1.388 -0.326
C4 0.706 1.391 1.038
C5 0.009 0.203 1.375
C6 -0.266 -0.440 0.197
B7 -0.997 -1.780 -0.093
O8 -1.118 -2.183 -1.384
O9 -1.460 -2.449 1.002
O10 0.226 0.288 -0.848
H11 1.873 3.220 -0.681
H12 1.086 2.150 1.698
H13 -0.264 -0.150 2.353
H14 -1.581 -3.009 -1.518
H15 -1.906 -3.277 0.820

Bonds of each atom but hydrogen, with their lengths:
O1: C2 1.209
C2: O1 1.209, C3 1.458, H11 1.103
C3: C2 1.458, C4 1.368, O10 1.350
C4: C3 1.368, C5 1.418, H12 1.075
C5: C4 1.418, C6 1.370, H13 1.075
C6: C5 1.370, B7 1.554, O10 1.365
B7: C6 1.554, O8 1.358, O9 1.364
O8: B7 1.358, H14 0.956
O9: B7 1.364, H15 0.958
O10: C3 1.350, C6 1.365

Double bond: O1=C2
Aromatic bonds: C3:C4, C3:O10, C4:C5, C5:C6, C6:O10

SMILES: O=Cc1ccc(B(O)O)o1

atom x y z
C1 -0.261 -4.262 0.575
S2 -0.298 -2.466 0.718
C3 1.101 -2.094 -0.260
C4 1.464 -0.901 -0.760
C5 0.792 0.392 -0.637
C6 1.054 1.372 -1.603
C7 0.429 2.608 -1.543
C8 -0.458 2.893 -0.509
C9 -0.720 1.945 0.478
C10 -1.679 2.238 1.597
C11 -0.086 0.705 0.405
H12 0.683 -4.656 0.944
H13 -0.424 -4.571 -0.454
H14 -1.070 -4.640 1.195
H15 1.727 -2.953 -0.471
H16 2.362 -0.900 -1.368
H17 1.747 1.153 -2.404
H18 0.637 3.354 -2.296
H19 -0.940 3.861 -0.461
H20 -1.324 1.818 2.536
H21 -1.811 3.311 1.729
H22 -2.657 1.803 1.392
H23 -0.263 -0.010 1.197

Bonds of each atom but hydrogen, with their lengths:
C1: S2 1.802, H12 1.087, H13 1.087, H14 1.087
S2: C1 1.802, C3 1.747
C3: S2 1.747, C4 1.344, H15 1.084
C4: C3 1.344, C5 1.462, H16 1.084
C5: C4 1.462, C6 1.401, C11 1.398
C6: C5 1.401, C7 1.386, H17 1.082
C7: C6 1.386, C8 1.392, H18 1.080
C8: C7 1.392, C9 1.393, H19 1.082
C9: C8 1.393, C10 1.503, C11 1.395
C10: C9 1.503, H20 1.088, H21 1.089, H22 1.090
C11: C5 1.398, C9 1.395, H23 1.082

Double bond: C3=C4
Aromatic bonds: C5:C6, C5:C11, C6:C7, C7:C8, C8:C9, C9:C11

SMILES: CS/C=C\c1cccc(C)c1

atom x y z
C1 1.515 0.646 -3.159
C2 1.312 -0.614 -3.532
C3 0.776 -1.688 -2.634
C4 -0.498 -2.261 -3.216
F5 -0.880 -3.380 -2.495
O6 0.524 -1.148 -1.349
C7 0.678 -2.000 -0.299
C8 0.455 -1.646 0.973
C9 0.000 -0.368 1.515
C10 -0.027 -0.213 2.907
C11 -0.449 0.970 3.494
C12 -0.867 2.049 2.715
C13 -1.350 3.321 3.353
C14 -0.844 1.897 1.331
C15 -0.420 0.715 0.733
H16 1.310 0.971 -2.150
H17 1.903 1.371 -3.861
H18 1.530 -0.928 -4.546
H19 1.511 -2.497 -2.553
H20 -1.298 -1.525 -3.154
H21 -0.346 -2.565 -4.251
H22 1.004 -3.000 -0.551
H23 0.649 -2.428 1.695
H24 0.292 -1.036 3.534
H25 -0.451 1.059 4.574
H26 -2.379 3.216 3.701
H27 -0.739 3.585 4.214
H28 -1.321 4.148 2.647
H29 -1.165 2.719 0.703
H30 -0.421 0.631 -0.342

Bonds of each atom but hydrogen, with their lengths:
C1: C2 1.330, H16 1.080, H17 1.081
C2: C1 1.330, C3 1.499, H18 1.084
C3: C2 1.499, C4 1.513, O6 1.416, H19 1.096
C4: C3 1.513, F5 1.385, H20 1.089, H21 1.089
F5: C4 1.385
O6: C3 1.416, C7 1.361
C7: O6 1.361, C8 1.339, H22 1.082
C8: C7 1.339, C9 1.461, H23 1.082
C9: C8 1.461, C10 1.401, C15 1.400
C10: C9 1.401, C11 1.386, H24 1.083
C11: C10 1.386, C12 1.395, H25 1.084
C12: C11 1.395, C13 1.503, C14 1.393
C13: C12 1.503, H26 1.091, H27 1.088, H28 1.088
C14: C12 1.393, C15 1.391, H29 1.083
C15: C9 1.400, C14 1.391, H30 1.078

Double bonds: C1=C2, C7=C8
Aromatic bonds: C9:C10, C9:C15, C10:C11, C11:C12, C12:C14, C14:C15

SMILES: C=C[C@H](CF)O/C=C\c1ccc(C)cc1